Proton affinities (calculated, isolated molecules, 298.15 K, ±2 kJ/mol)

CNC1CCCC(C)C1

ion formed: atom | proton affinity (kJ/mol)
- C[NH2+]C1CCCC(C)C1: N | 962

CNC1CCCC1

- C[NH2+]C1CCCC1: N | 954

CNC1CCCC1S(=O)(=O)Nc1cccnc1NC(=O)NC1CC1

- CNC1CCCC1S(=O)(=O)Nc1cccnc1NC(=[OH+])NC1CC1: O | 982
- CNC1CCCC1S(=O)(=O)Nc1ccc[nH+]c1NC(=O)NC1CC1: N | 978
- C[NH2+]C1CCCC1S(=O)(=O)Nc1cccnc1NC(=O)NC1CC1: N | 974

CNC1CCCCC(NC)CC1

- CNC1CCCCC([NH2+]C)CC1: N | 980

CNC1CCCCC1

- C[NH2+]C1CCCCC1: N | 961

CNC1CCCCC1(C=O)CNc1cccs1

- C[NH2+]C1CCCCC1(C=O)CNc1cccs1: N | 1017
- CNC1CCCCC1(C=O)C[NH2+]c1cccs1: N | 992

CNC1CCCCC1F

- C[NH2+]C1CCCCC1F: N | 950

CNC1CCCCC1S(=O)(=O)c1cnccn1

- C[NH2+]C1CCCCC1S(=O)(=O)c1cnccn1: N | 983
- CNC1CCCCC1S(=O)(=O)c1cncc[nH+]1: N | 908
- CNC1CCCCC1S(=O)(=O)c1c[nH+]ccn1: N | 892